**Computed conformers (isolated molecules, atoms numbered as in the SMILES, hydrogens last, ±0.4 kJ/mol)**

O=C/C=N/C(=O)Cc1cccs1:

conformer	shape	relative energy (kJ/mol)
1	O1-C2-C3-N4 -179°; C3-N4-C5-O6 76°; N4-C5-C7-C8 58°; C5-C7-C8-C9 -108°	0.00
2	O1-C2-C3-N4 180°; C3-N4-C5-O6 84°; N4-C5-C7-C8 70°; C5-C7-C8-C9 72°	0.23
3	O1-C2-C3-N4 -178°; C3-N4-C5-O6 54°; N4-C5-C7-C8 -82°; C5-C7-C8-C9 88°	7.84

19
O=C/C=N/C(=O)Cc1cccs1 conformer 1, 0.00 kJ/mol
O -1.075 -3.640 -0.922
C -1.619 -2.580 -0.734
C -1.047 -1.297 -1.227
N -1.675 -0.223 -0.971
C -1.160 1.002 -1.446
O -1.254 1.331 -2.601
C -0.564 1.874 -0.357
C 0.540 1.172 0.369
C 0.528 0.671 1.641
C 1.728 -0.013 1.980
C 2.626 -0.027 0.953
S 2.023 0.797 -0.423
H -2.570 -2.483 -0.188
H -0.109 -1.345 -1.781
H -0.230 2.795 -0.831
H -1.353 2.112 0.358
H -0.315 0.788 2.306
H 1.915 -0.470 2.940
H 3.610 -0.464 0.934

19
O=C/C=N/C(=O)Cc1cccs1 conformer 2, 0.23 kJ/mol
O -2.345 -0.532 3.098
C -2.138 -1.211 2.123
C -0.833 -1.189 1.405
N -0.699 -1.937 0.387
C 0.522 -1.937 -0.318
O 1.459 -2.614 0.021
C 0.511 -1.053 -1.550
C 0.480 0.390 -1.139
C 1.496 1.117 -0.578
C 1.106 2.441 -0.241
C -0.201 2.694 -0.548
S -0.956 1.326 -1.245
H -2.891 -1.889 1.692
H -0.058 -0.526 1.790
H -0.359 -1.299 -2.159
H 1.413 -1.274 -2.116
H 2.485 0.713 -0.417
H 1.763 3.172 0.203
H -0.754 3.607 -0.408

19
O=C/C=N/C(=O)Cc1cccs1 conformer 3, 7.84 kJ/mol
O -0.905 -2.415 4.346
C -0.906 -1.643 3.420
C -0.267 -1.973 2.116
N -0.270 -1.090 1.201
C 0.318 -1.454 -0.042
O -0.018 -2.438 -0.649
C 1.315 -0.437 -0.552
C 0.601 0.683 -1.251
C 0.089 1.827 -0.704
C -0.565 2.649 -1.661
C -0.538 2.110 -2.915
S 0.275 0.605 -2.936
H -1.372 -0.647 3.470
H 0.173 -2.965 2.007
H 1.992 -0.953 -1.229
H 1.882 -0.031 0.285
H 0.175 2.063 0.346
H -1.031 3.594 -1.429
H -0.947 2.517 -3.824

O=C/C=N\C(=O)Cc1cccs1:

conformer	shape	relative energy (kJ/mol)
1	O1-C2-C3-N4 -179°; C3-N4-C5-O6 -85°; N4-C5-C7-C8 -78°; C5-C7-C8-C9 91°	0.00
2	O1-C2-C3-N4 -180°; C3-N4-C5-O6 -84°; N4-C5-C7-C8 -83°; C5-C7-C8-C9 -81°	0.85

19
O=C/C=N\C(=O)Cc1cccs1 conformer 1, 0.00 kJ/mol
O 1.662 -2.145 -1.432
C 0.821 -1.835 -0.624
C -0.634 -2.030 -0.923
N -1.590 -1.712 -0.152
C -1.394 -1.137 1.114
O -1.190 -1.797 2.102
C -1.557 0.376 1.124
C -0.322 1.013 0.566
C -0.061 1.352 -0.735
C 1.267 1.822 -0.930
C 1.989 1.827 0.228
S 1.063 1.266 1.554
H 1.075 -1.399 0.354
H -0.855 -2.480 -1.887
H -2.416 0.652 0.513
H -1.735 0.676 2.154
H -0.798 1.267 -1.521
H 1.664 2.142 -1.880
H 3.009 2.141 0.375

19
O=C/C=N\C(=O)Cc1cccs1 conformer 2, 0.85 kJ/mol
O -2.890 -1.292 0.388
C -1.978 -0.890 -0.294
C -1.217 -1.826 -1.182
N -0.245 -1.496 -1.929
C 0.231 -0.179 -2.031
O -0.268 0.635 -2.768
C 1.478 0.087 -1.202
C 1.080 0.382 0.213
C 0.634 1.574 0.717
C 0.239 1.485 2.079
C 0.386 0.225 2.584
S 1.010 -0.852 1.410
H -1.661 0.164 -0.294
H -1.544 -2.862 -1.160
H 1.974 0.953 -1.636
H 2.143 -0.773 -1.253
H 0.589 2.477 0.126
H -0.134 2.316 2.657
H 0.172 -0.125 3.579

N[C@H](CCO)c1cccc(C(F)(F)F)c1C(F)F:

conformer	shape	relative energy (kJ/mol)
1	H19-N1-C2-C3 -53°; N1-C2-C3-C4 81°; C2-C3-C4-O5 -63°; C3-C4-O5-H26 178°; N1-C2-C6-C7 39°; hydrogen bond N1-H···O5 2.14 Å	0.00
2	H19-N1-C2-C3 54°; N1-C2-C3-C4 -76°; C2-C3-C4-O5 59°; C3-C4-O5-H26 171°; N1-C2-C6-C7 43°; hydrogen bond N1-H···O5 2.18 Å	8.28
3	H19-N1-C2-C3 -170°; N1-C2-C3-C4 -61°; C2-C3-C4-O5 172°; C3-C4-O5-H26 62°; N1-C2-C6-C7 36°	11.44
4	H19-N1-C2-C3 53°; N1-C2-C3-C4 172°; C2-C3-C4-O5 -70°; C3-C4-O5-H26 81°; N1-C2-C6-C7 67°	12.58
5	H19-N1-C2-C3 -173°; N1-C2-C3-C4 -61°; C2-C3-C4-O5 177°; C3-C4-O5-H26 -62°; N1-C2-C6-C7 37°	12.92

C1C[C@]23CCS[C@H]2SCN[C@H]3N1:

conformer	shape	relative energy (kJ/mol)
1	C2 on C3 equatorial; C4 on C3 axial; S6 on C7 equatorial; N12 on C11 equatorial	0.00
2	C2 on C3 equatorial; C4 on C3 axial; S6 on C7 equatorial; N12 on C11 equatorial	13.11
3	C2 on C3 equatorial; C4 on C3 axial; S6 on C7 equatorial; N12 on C11 equatorial	18.84
4	differs in other angles	26.09

C1C[C@]23CCS[C@H]2SCN[C@@H]3N1:

conformer	shape	relative energy (kJ/mol)
1	C2 on C3 axial; C4 on C3 equatorial; S6 on C7 axial; N12 on C11 equatorial	0.00
2	C2 on C3 axial; C4 on C3 equatorial; S6 on C7 axial; N12 on C11 equatorial	11.59
3	C2 on C3 equatorial; C4 on C3 axial; S6 on C7 equatorial; N12 on C11 axial	12.36
4	C2 on C3 equatorial; C4 on C3 axial; S6 on C7 equatorial; N12 on C11 axial	19.70

C1C[C@]23CCS[C@@H]2SCN[C@H]3N1:

conformer	shape	relative energy (kJ/mol)
1	differs in other angles	0.00
2	differs in other angles	7.60
3	differs in other angles	14.23
4	differs in other angles	20.31